# Electron affinities of radicals (computed, isolated molecules, 298.15 K, machine-learned potential, ±3 kJ/mol)

radical,anion,electron affinity (kJ/mol)
[NH]C(=O)c1c[nH]c(NC(=O)c2ccsc2)c1,[NH-]C(=O)c1c[nH]c(NC(=O)c2ccsc2)c1,266
NC(=O)c1c[nH]c([N]C(=O)c2ccsc2)c1,NC(=O)c1c[nH]c([N-]C(=O)c2ccsc2)c1,273
NC(=O)c1c([O])nc(OC(F)(F)F)nc1CO,NC(=O)c1c([O-])nc(OC(F)(F)F)nc1CO,447